**Enthalpies of homolysis, computed (gas phase, 298.15 K, some bonds left out, ±1.8 kJ/mol)**

C#CCN=CC=CO:

{"bond": "C-C", "radicals_formed": "[C]#C + [CH2]N=CC=CO", "enthalpy_of_homolysis_kj_per_mol": 444}
{"bond": "C-N", "radicals_formed": "C#C[CH2] + [N]=CC=CO", "enthalpy_of_homolysis_kj_per_mol": 279}
{"bond": "C-C", "radicals_formed": "[CH]=NCC#C + [CH]=CO", "enthalpy_of_homolysis_kj_per_mol": 482}
{"bond": "C-O", "radicals_formed": "[CH]=CC=NCC#C + [OH] (hydroxyl radical)", "enthalpy_of_homolysis_kj_per_mol": 497}
{"bond": "C-H", "radicals_formed": "[C]#CCN=CC=CO + [H] (hydrogen atom)", "enthalpy_of_homolysis_kj_per_mol": 559}
{"bond": "C-H", "radicals_formed": "C#C[CH]N=CC=CO + [H] (hydrogen atom)", "enthalpy_of_homolysis_kj_per_mol": 319}
{"bond": "C-H", "radicals_formed": "C#CCN=[C]C=CO + [H] (hydrogen atom)", "enthalpy_of_homolysis_kj_per_mol": 419}
{"bond": "C-H", "radicals_formed": "C#CCN=C[C]=CO + [H] (hydrogen atom)", "enthalpy_of_homolysis_kj_per_mol": 490}
{"bond": "O-H", "radicals_formed": "C#CCN=CC=C[O] + [H] (hydrogen atom)", "enthalpy_of_homolysis_kj_per_mol": 374}

CSC1CC1 (methylthiocyclopropane):

{"bond": "C-S", "radicals_formed": "[CH3] (methyl radical) + [S]C1CC1", "enthalpy_of_homolysis_kj_per_mol": 294}
{"bond": "C-S", "radicals_formed": "C[S] + [CH]1CC1", "enthalpy_of_homolysis_kj_per_mol": 344}
{"bond": "C-H", "radicals_formed": "[CH2]SC1CC1 + [H] (hydrogen atom)", "enthalpy_of_homolysis_kj_per_mol": 393}
{"bond": "C-H", "radicals_formed": "CS[C]1CC1 + [H] (hydrogen atom)", "enthalpy_of_homolysis_kj_per_mol": 418}
{"bond": "C-H", "radicals_formed": "CSC1[CH]C1 + [H] (hydrogen atom)", "enthalpy_of_homolysis_kj_per_mol": 454}

O=C(CF)CBr:

{"bond": "C-C", "radicals_formed": "O=[C]CBr + [CH2]F", "enthalpy_of_homolysis_kj_per_mol": 342}
{"bond": "C-F", "radicals_formed": "[CH2]C(=O)CBr + [F] (fluorine atom)", "enthalpy_of_homolysis_kj_per_mol": 431}
{"bond": "C-C", "radicals_formed": "O=[C]CF + [CH2]Br", "enthalpy_of_homolysis_kj_per_mol": 342}
{"bond": "C-Br", "radicals_formed": "[CH2]C(=O)CF + [Br] (bromine atom)", "enthalpy_of_homolysis_kj_per_mol": 254}
{"bond": "C-H", "radicals_formed": "O=C([CH]F)CBr + [H] (hydrogen atom)", "enthalpy_of_homolysis_kj_per_mol": 380}
{"bond": "C-H", "radicals_formed": "O=C([CH]Br)CF + [H] (hydrogen atom)", "enthalpy_of_homolysis_kj_per_mol": 378}

CCc1cocc1C:

{"bond": "C-C", "radicals_formed": "[CH3] (methyl radical) + [CH2]c1cocc1C", "enthalpy_of_homolysis_kj_per_mol": 325}
{"bond": "C-C", "radicals_formed": "[CH2]C (ethyl radical) + Cc1[c]coc1", "enthalpy_of_homolysis_kj_per_mol": 456}
{"bond": "C-C", "radicals_formed": "CCc1[c]coc1 + [CH3] (methyl radical)", "enthalpy_of_homolysis_kj_per_mol": 461}
{"bond": "C-H", "radicals_formed": "[CH2]Cc1cocc1C + [H] (hydrogen atom)", "enthalpy_of_homolysis_kj_per_mol": 424}
{"bond": "C-H", "radicals_formed": "C[CH]c1cocc1C + [H] (hydrogen atom)", "enthalpy_of_homolysis_kj_per_mol": 366}
{"bond": "C-H", "radicals_formed": "CCc1[c]occ1C + [H] (hydrogen atom)", "enthalpy_of_homolysis_kj_per_mol": 499}
{"bond": "C-H", "radicals_formed": "CCc1co[c]c1C + [H] (hydrogen atom)", "enthalpy_of_homolysis_kj_per_mol": 500}
{"bond": "C-H", "radicals_formed": "[CH2]c1cocc1CC + [H] (hydrogen atom)", "enthalpy_of_homolysis_kj_per_mol": 377}